**Reaction energies, calculated (gas phase, 298.15 K, machine-learned potential, ±0.9 kcal/mol)**

| reaction | type | ΔH (kcal/mol) |
| --- | --- | --- |
| O=[N+]([O-])COc1cc(C2CC2)cc([N+](=O)[O-])c1 + water (O) ⇌ O=[N+]([O-])COc1cccc(C2CC2)c1 + nitric acid (O[N+](=O)[O-]) | reverse of the nitration of the aromatic ring with nitric acid | 28.7 |
| CC(C)(C)C(Cl)NC(=O)c1cccc(CO)c1 + hydrogen chloride (Cl) ⇌ CC(C)(C)CNC(=O)c1cccc(CO)c1 + chlorine (ClCl) | reverse of the chlorination of a saturated carbon | 30.8 |